# Calculated conformers (isolated molecules, atoms numbered as in the SMILES, hydrogens last, ±0.1 kcal/mol)

## C[C@@H]1CCC[C@H](Oc2cc(NN)cc3ccccc23)CN1

conformer,shape,energy above the lowest (kcal/mol)
1,C5-C6-O7-C8 78°; C6-O7-C8-C9 -2°; C9-C10-N11-N12 -161°; C10-N11-N12-H35 34°,0.00
2,C5-C6-O7-C8 77°; C6-O7-C8-C9 7°; C9-C10-N11-N12 37°; C10-N11-N12-H35 -88°,1.20
3,C5-C6-O7-C8 159°; C6-O7-C8-C9 -3°; C9-C10-N11-N12 33°; C10-N11-N12-H35 90°,1.55
4,C5-C6-O7-C8 79°; C6-O7-C8-C9 3°; C9-C10-N11-N12 165°; C10-N11-N12-H35 151°,1.63
5,C5-C6-O7-C8 80°; C6-O7-C8-C9 0°; C9-C10-N11-N12 -162°; C10-N11-N12-H35 34°,2.99

## N[C@@]1(B(O)O)OCC[C@@H](S(N)(=O)=O)[C@@H]1C(F)(F)F

conformer,shape,energy above the lowest (kcal/mol)
1,H19-N1-C2-B3 169°; N1-C2-B3-O4 -13°; C2-B3-O4-H21 -4°; C2-B3-O5-H22 179°; C8-C9-S10-N11 -156°; N1 on C2 equatorial; B3 on C2 axial; S10 on C9 equatorial; C15 on C14 equatorial; hydrogen bond O4-H···N1 2.15 Å,0.00
2,H19-N1-C2-B3 89°; N1-C2-B3-O4 17°; C2-B3-O4-H21 -3°; C2-B3-O5-H22 -178°; C8-C9-S10-N11 79°; N1 on C2 equatorial; B3 on C2 axial; S10 on C9 equatorial; C15 on C14 equatorial; hydrogen bond O4-H···N1 2.12 Å,1.22
3,H19-N1-C2-B3 -41°; N1-C2-B3-O4 22°; C2-B3-O4-H21 175°; C2-B3-O5-H22 -179°; C8-C9-S10-N11 -161°; N1 on C2 equatorial; B3 on C2 axial; S10 on C9 equatorial; C15 on C14 equatorial,4.84
4,H19-N1-C2-B3 -163°; N1-C2-B3-O4 25°; C2-B3-O4-H21 177°; C2-B3-O5-H22 180°; C8-C9-S10-N11 -57°; N1 on C2 equatorial; B3 on C2 axial; S10 on C9 equatorial; C15 on C14 equatorial,6.11
5,H19-N1-C2-B3 -43°; N1-C2-B3-O4 25°; C2-B3-O4-H21 177°; C2-B3-O5-H22 179°; C8-C9-S10-N11 -55°; N1 on C2 equatorial; B3 on C2 axial; S10 on C9 equatorial; C15 on C14 equatorial,7.79

## N[C@@]1(B(O)O)OCC[C@@H](S(N)(=O)=O)[C@H]1C(F)(F)F

conformer,shape,energy above the lowest (kcal/mol)
1,H19-N1-C2-B3 174°; N1-C2-B3-O4 -19°; C2-B3-O4-H21 -5°; C2-B3-O5-H22 -11°; C8-C9-S10-N11 -161°; N1 on C2 axial; B3 on C2 equatorial; S10 on C9 axial; C15 on C14 equatorial; hydrogen bond N1-H···O12 1.94 Å; hydrogen bond O5-H···O6 2.23 Å,0.00
2,H19-N1-C2-B3 -180°; N1-C2-B3-O4 -166°; C2-B3-O4-H21 -174°; C2-B3-O5-H22 1°; C8-C9-S10-N11 -53°; N1 on C2 axial; B3 on C2 equatorial; S10 on C9 axial; C15 on C14 equatorial; hydrogen bond N1-H···O13 2.08 Å; hydrogen bond O5-H···N1 2.21 Å,3.43
3,H19-N1-C2-B3 -49°; N1-C2-B3-O4 23°; C2-B3-O4-H21 175°; C2-B3-O5-H22 -176°; C8-C9-S10-N11 -160°; N1 on C2 axial; B3 on C2 equatorial; S10 on C9 axial; C15 on C14 equatorial; hydrogen bond N1-H···O12 2.02 Å,3.44
4,H19-N1-C2-B3 -42°; N1-C2-B3-O4 -17°; C2-B3-O4-H21 -5°; C2-B3-O5-H22 178°; C8-C9-S10-N11 39°; N1 on C2 axial; B3 on C2 equatorial; S10 on C9 axial; C15 on C14 equatorial; hydrogen bond N11-H···N1 2.13 Å,5.34
5,H19-N1-C2-B3 -40°; N1-C2-B3-O4 -2°; C2-B3-O4-H21 178°; C2-B3-O5-H22 -180°; C8-C9-S10-N11 47°; N1 on C2 axial; B3 on C2 equatorial; S10 on C9 axial; C15 on C14 equatorial; hydrogen bond N11-H···N1 2.05 Å,6.19